## Reaction enthalpies from bond strengths (computed, isolated molecules, 298.15 K, bond dissociation enthalpies in kJ/mol, from a machine-learned potential, ±2 kJ/mol)

BrCC=NCC1CC1 + OO -> OCN=CCBr + OC1CC1
Broken: C-C in BrCC=NCC1CC1 361.6, O-O in OO 209.5
Formed: C-O in OCN=CCBr 350.5, C-O in OC1CC1 429.6
ΔH = 571.1 - 780.1 = -209.0 kJ/mol

C#CCC=NCC(=O)O + Cl -> O=C(O)CN=CCCl + C#C
Broken: C-C in C#CCC=NCC(=O)O 469.4, Cl-H in Cl 431.1
Formed: C-Cl in O=C(O)CN=CCCl 295.5, C-H in C#C 557.2
ΔH = 900.5 - 852.7 = 47.8 kJ/mol